Conformers (calculated, gas phase, atoms numbered as in the SMILES, hydrogens last, ±0.004 eV):

O=C(O)c1[nH]ncc1NS(=O)(=O)[C@@H]1CCC[C@H]2CO[C@@H]21

conformer: shape | ΔE (eV)
1: O1-C2-O3-H21 0°; O1-C2-C4-N5 174°; C7-C8-N9-S10 36°; C8-N9-S10-O11 175°; N9-S10-C13-C14 170°; S10 on C13 axial; C18 on C17 equatorial; O19 on C20 equatorial; hydrogen bond N9-H···O1 2.22 Å | 0.000
2: O1-C2-O3-H21 0°; O1-C2-C4-N5 173°; C7-C8-N9-S10 35°; C8-N9-S10-O11 -53°; N9-S10-C13-C14 174°; S10 on C13 axial; C18 on C17 equatorial; O19 on C20 equatorial; hydrogen bond N9-H···O1 2.23 Å | 0.001
3: O1-C2-O3-H21 1°; O1-C2-C4-N5 1°; C7-C8-N9-S10 -41°; C8-N9-S10-O11 38°; N9-S10-C13-C14 176°; S10 on C13 axial; C18 on C17 equatorial; O19 on C20 equatorial | 0.091
4: O1-C2-O3-H21 -2°; O1-C2-C4-N5 -4°; C7-C8-N9-S10 30°; C8-N9-S10-O11 180°; N9-S10-C13-C14 177°; hydrogen bond N9-H···O19 2.29 Å | 0.102
5: O1-C2-O3-H21 0°; O1-C2-C4-N5 177°; C7-C8-N9-S10 27°; C8-N9-S10-O11 -48°; N9-S10-C13-C14 177°; hydrogen bond N9-H···O1 2.26 Å | 0.109

O=C(O)c1[nH]nnc1CCNO

1: O1-C2-O3-H13 0°; O1-C2-C4-N5 1°; N7-C8-C9-C10 88°; C8-C9-C10-N11 -43°; C9-C10-N11-O12 -64°; hydrogen bond O12-H···N7 2.22 Å | 0.000
2: O1-C2-O3-H13 -3°; O1-C2-C4-N5 -1°; N7-C8-C9-C10 -83°; C8-C9-C10-N11 -64°; C9-C10-N11-O12 -76° | 0.001
3: O1-C2-O3-H13 0°; O1-C2-C4-N5 -177°; N7-C8-C9-C10 89°; C8-C9-C10-N11 -43°; C9-C10-N11-O12 -64°; hydrogen bond O12-H···N7 2.26 Å | 0.018
4: O1-C2-O3-H13 0°; O1-C2-C4-N5 0°; N7-C8-C9-C10 0°; C8-C9-C10-N11 65°; C9-C10-N11-O12 52° | 0.040
5: O1-C2-O3-H13 162°; O1-C2-C4-N5 -19°; N7-C8-C9-C10 -96°; C8-C9-C10-N11 -51°; C9-C10-N11-O12 -165° | 0.048

O=C(O)c1c(Br)oc(Cl)c1SCN[C@@H]1CCC[C@H]1F

1: O1-C2-O3-H20 -1°; O1-C2-C4-C5 155°; C8-C10-S11-C12 -107°; C10-S11-C12-N13 61°; S11-C12-N13-C14 61° | 0.000
2: O1-C2-O3-H20 2°; O1-C2-C4-C5 12°; C8-C10-S11-C12 82°; C10-S11-C12-N13 74°; S11-C12-N13-C14 64° | 0.055
3: O1-C2-O3-H20 1°; O1-C2-C4-C5 -155°; C8-C10-S11-C12 107°; C10-S11-C12-N13 -56°; S11-C12-N13-C14 -77° | 0.092
4: O1-C2-O3-H20 1°; O1-C2-C4-C5 -159°; C8-C10-S11-C12 109°; C10-S11-C12-N13 -59°; S11-C12-N13-C14 175° | 0.107
5: O1-C2-O3-H20 -173°; O1-C2-C4-C5 38°; C8-C10-S11-C12 94°; C10-S11-C12-N13 74°; S11-C12-N13-C14 -165°; hydrogen bond O3-H···N13 1.81 Å | 0.135

O=C(O)c1c(C#COC(F)(F)F)ncc2ccccc12

1: O1-C2-O3-H21 -3°; O1-C2-C4-C5 131°; C7-O8-C9-F10 61° | 0.000
2: O1-C2-O3-H21 -3°; O1-C2-C4-C5 131°; C7-O8-C9-F10 179° | 0.014
3: O1-C2-O3-H21 0°; O1-C2-C4-C5 52°; C7-O8-C9-F10 -179° | 0.044
4: O1-C2-O3-H21 -1°; O1-C2-C4-C5 62°; C7-O8-C9-F10 62° | 0.054
5: O1-C2-O3-H21 176°; O1-C2-C4-C5 -66°; C7-O8-C9-F10 61° | 0.188

O=C(O)c1c(CO)cncc1C(F)(F)F

1: O1-C2-O3-H16 -4°; O1-C2-C4-C5 -51°; C4-C5-C6-O7 81°; C5-C6-O7-H19 -69°; C10-C11-C12-F13 140°; hydrogen bond O7-H···O1 2.06 Å | 0.000
2: O1-C2-O3-H16 3°; O1-C2-C4-C5 50°; C4-C5-C6-O7 50°; C5-C6-O7-H19 -97°; C10-C11-C12-F13 -140°; hydrogen bond O7-H···O1 2.24 Å | 0.086
3: O1-C2-O3-H16 -1°; O1-C2-C4-C5 -58°; C4-C5-C6-O7 -56°; C5-C6-O7-H19 159°; C10-C11-C12-F13 142° | 0.095
4: O1-C2-O3-H16 4°; O1-C2-C4-C5 52°; C4-C5-C6-O7 168°; C5-C6-O7-H19 173°; C10-C11-C12-F13 -22° | 0.112
5: O1-C2-O3-H16 178°; O1-C2-C4-C5 50°; C4-C5-C6-O7 -82°; C5-C6-O7-H19 69°; C10-C11-C12-F13 106°; hydrogen bond O7-H···O1 2.04 Å | 0.135

O=C(O)c1c(F)cc(O)nc1Cl

1: O1-C2-O3-H13 -2°; O1-C2-C4-C5 126°; C7-C8-O9-H15 -180° | 0.000
2: O1-C2-O3-H13 175°; O1-C2-C4-C5 -140°; C7-C8-O9-H15 -180° | 0.176
3: O1-C2-O3-H13 -2°; O1-C2-C4-C5 125°; C7-C8-O9-H15 0° | 0.217